Proton affinities (computed, gas phase, 298.15 K, ±0.5 kcal/mol)

N#Cc1ccc(C(O)CC(=O)CC(F)F)cc1

{"ion_formed": "N#Cc1ccc(C(O)CC(=[OH+])CC(F)F)cc1", "atom": "O", "proton_affinity_kcal_per_mol": 199.4}
{"ion_formed": "[NH+]#Cc1ccc(C(O)CC(=O)CC(F)F)cc1", "atom": "N", "proton_affinity_kcal_per_mol": 197.3}

SC1C=COC1

{"ion_formed": "[SH2+]C1C=COC1", "atom": "S", "proton_affinity_kcal_per_mol": 190.6}
{"ion_formed": "SC1C=C[OH+]C1", "atom": "O", "proton_affinity_kcal_per_mol": 182.9}

C=CCCOC(=O)OCN(C)C

{"ion_formed": "C=CCCOC(=O)OC[NH+](C)C", "atom": "N", "proton_affinity_kcal_per_mol": 226.9}

CC(C)(C)CNC(=O)C(N)S

{"ion_formed": "CC(C)(C)CNC(=[OH+])C(N)S", "atom": "O", "proton_affinity_kcal_per_mol": 220.9}
{"ion_formed": "CC(C)(C)CNC(=O)C([NH3+])S", "atom": "N", "proton_affinity_kcal_per_mol": 220.2}

C=CC(O)NC=CN(C)C

{"ion_formed": "C=CC(O)NC=C[NH+](C)C", "atom": "N", "proton_affinity_kcal_per_mol": 233.3}
{"ion_formed": "C=CC(O)[NH2+]C=CN(C)C", "atom": "N", "proton_affinity_kcal_per_mol": 225.7}

C=CC1CCN(C)C(=O)C1

{"ion_formed": "C=CC1CCN(C)C(=[OH+])C1", "atom": "O", "proton_affinity_kcal_per_mol": 222.4}